Distorted molecules: calculated positions (Å) and forces (meV/Å, ±9); atoms in the order of the SMILES, hydrogens last

## OCC[C@H]1O[C@@H]1c1cccs1

Energy above the relaxed shape: 8064 meV

21
positions, forces
O -0.353 -2.032 -1.709 3720 -7642 -1549
C -0.054 -2.968 -0.594 -5022 2703 2017
C 1.056 -2.408 0.173 -4858 92 9045
C 0.622 -0.951 0.949 -1293 -2351 -1855
O 1.678 -0.006 1.327 2053 -2809 3935
C 1.059 0.224 0.208 -2474 1115 -5239
C 0.127 1.341 0.353 1894 154 -13974
C -0.306 2.253 -0.990 984 -2651 6426
C -0.999 3.319 -0.377 298 101 -7058
C -1.240 3.394 0.887 2266 -4165 2586
S -0.318 1.943 1.619 -4561 6081 8697
H -0.785 -1.293 -1.524 -2965 4543 2262
H -1.181 -3.057 0.190 3070 932 -1800
H -0.076 -4.043 -0.646 658 -177 -1962
H 1.950 -2.252 -0.224 3839 85 -1682
H 0.977 -3.191 1.410 1021 1771 -3767
H -0.504 -0.894 1.415 3229 -231 -619
H 1.550 0.092 -0.861 -711 359 2324
H 0.191 2.006 -1.890 -85 244 -865
H -1.410 4.098 -1.051 300 -349 529
H -1.633 4.259 1.211 -1362 2195 2551

## CC#C[C@H](CC(C)(C)C)C(=O)O

Energy above the relaxed shape: 4578 meV

28
positions, forces
C 4.342 0.442 1.649 6989 494 3932
C 3.175 0.373 1.085 -16400 2378 -6459
C 1.915 0.672 0.595 11520 -2582 4644
C 0.645 0.649 0.014 -2712 1606 820
C -0.050 -0.675 -0.068 332 51 -463
C -1.565 -0.639 -0.084 1757 -2921 -6286
C -2.252 -0.264 1.023 -2557 5857 8526
C -1.909 -2.134 -0.286 -4161 -526 -5243
C -1.995 0.215 -1.301 -3367 -3514 -2338
C 0.777 1.281 -1.336 -1317 3000 2051
O 1.027 0.715 -2.313 1105 -2033 -3306
O 0.544 2.634 -1.306 -30 -616 1387
H 4.716 -0.521 1.883 603 -1365 -129
H 5.079 0.916 1.046 741 300 -861
H 4.532 0.914 2.624 -1039 425 -22
H 0.013 1.288 0.708 500 -204 -1026
H 0.143 -1.181 0.826 1046 -1163 1219
H 0.373 -1.180 -0.956 -479 -157 590
H -3.399 -0.239 1.036 1697 129 -769
H -2.058 -0.707 2.039 355 -584 -1194
H -1.852 0.885 1.380 -1505 -2377 -1093
H -3.133 -2.361 -0.453 2812 1138 668
H -1.585 -2.563 -1.325 61 852 1896
H -1.693 -2.822 0.452 1082 -943 1784
H -1.815 1.245 -1.268 715 1410 272
H -3.180 0.132 -1.399 2232 208 323
H -1.662 -0.262 -2.321 -163 1068 1995
H 0.834 3.030 -2.116 181 65 -918

## CC(=O)C[C@H]1C(=O)OC[C@H]1[C@H]1CO1

Energy above the relaxed shape: 307 meV

25
positions, forces
C -0.623 2.038 2.530 757 885 -541
C -0.262 1.669 1.082 -1296 769 1923
O -0.815 2.188 0.151 -352 478 -791
C 0.748 0.649 0.933 1504 -2243 284
C 1.036 0.281 -0.496 1083 486 -504
C 2.243 -0.677 -0.640 -1155 -278 -605
O 3.208 -0.800 0.045 238 194 254
O 2.010 -1.484 -1.725 477 447 135
C 0.790 -1.120 -2.387 -498 -375 594
C -0.055 -0.425 -1.274 466 985 -2255
C -0.820 -1.409 -0.526 -730 -763 926
C -2.154 -1.137 -0.016 -911 1509 298
O -1.993 -1.922 -1.156 184 -722 -939
H -0.939 1.193 3.119 -115 -380 49
H 0.283 2.457 3.019 -506 -244 -229
H -1.394 2.807 2.506 41 -137 76
H 1.684 0.952 1.413 -55 134 36
H 0.460 -0.270 1.507 30 741 -317
H 1.348 1.215 -1.038 -397 -741 285
H 0.976 -0.460 -3.245 97 -192 325
H 0.342 -2.070 -2.715 59 496 -44
H -0.750 0.274 -1.763 202 -123 351
H -0.278 -2.174 -0.016 498 -471 271
H -2.582 -1.617 0.854 214 -140 57
H -2.574 -0.150 -0.256 164 -317 360

## CS(=O)(=O)[C@H]1CC[C@@H](c2ccccc2)C1

Energy above the relaxed shape: 2366 meV

31
positions, forces
C 3.484 -1.489 -0.870 -1043 -1530 2013
S 1.870 -2.242 -1.136 4745 1275 -7632
O 2.137 -3.184 -2.303 -1544 1990 3456
O 1.354 -2.545 0.098 -2055 -2213 4182
C 0.941 -0.819 -1.736 2951 626 -790
C -0.373 -1.315 -2.042 -4531 -1573 -2614
C -1.310 -0.823 -0.967 1220 -1767 2520
C -0.630 0.487 -0.611 -4871 3814 325
C -1.160 1.118 0.732 802 -820 -1112
C -1.819 2.324 0.778 -196 1652 -3600
C -2.181 2.935 1.933 -867 -19 1993
C -1.919 2.213 3.094 -1796 1992 4157
C -1.366 0.965 3.125 -252 1274 691
C -0.972 0.481 1.941 1921 -3714 -1139
C 0.802 0.344 -0.714 647 -5119 2815
H 3.938 -1.060 -1.681 554 967 -2330
H 3.384 -0.783 -0.078 -123 562 569
H 4.135 -2.277 -0.526 68 -410 179
H 1.452 -0.462 -2.654 -21 -455 547
H -0.519 -2.400 -2.258 689 562 519
H -0.769 -0.905 -2.994 521 190 263
H -2.380 -0.867 -1.104 -160 665 -739
H -1.217 -1.552 -0.088 239 1013 -757
H -0.954 1.269 -1.387 204 -1039 717
H -2.031 2.890 -0.191 346 -976 1238
H -2.785 3.849 1.992 620 -357 -226
H -2.236 2.580 4.189 546 -253 -2750
H -1.212 0.480 4.065 89 -388 195
H -0.469 -0.523 2.001 -418 939 -557
H 1.056 -0.122 0.332 389 1097 -1752
H 1.351 1.175 -0.945 1329 2016 -376

## CCC=C=C[SiH3]

Energy above the relaxed shape: 3399 meV

16
positions, forces
C -1.079 -1.800 -0.329 -17257 11220 -5140
C -1.706 -0.748 0.922 4621 -3996 -1395
C -0.534 0.218 1.383 -5146 -1443 313
C 0.561 0.311 0.738 -1544 480 1256
C 1.664 0.609 0.211 3197 -1262 -743
Si 1.935 1.662 -1.199 -2206 3233 521
H -1.985 -2.453 -0.635 1559 674 795
H -0.394 -2.248 -0.114 13890 -8835 4387
H -0.992 -1.144 -1.286 487 -1064 1750
H -2.590 -0.421 0.510 -1571 1831 -814
H -2.024 -1.525 1.630 447 642 579
H -0.928 0.845 2.181 1008 268 -18
H 2.508 0.020 0.549 325 -50 149
H 0.582 2.442 -1.391 1021 -983 -293
H 2.426 1.024 -2.357 531 -553 -1018
H 2.712 2.807 -0.687 637 -162 -329

## C=C(S)CO/C=C/C1CC1

Energy above the relaxed shape: 138 meV

22
positions, forces
C 0.533 2.323 3.513 -169 477 1788
C 0.062 1.208 2.990 -763 -485 -68
S -0.854 0.053 3.967 772 442 952
C 0.323 0.846 1.586 543 -47 -1205
O -0.902 0.576 0.908 83 -107 534
C -0.786 0.099 -0.356 -909 300 365
C 0.315 -0.042 -1.068 780 -514 -1599
C 0.271 -0.547 -2.498 234 160 797
C 0.623 -1.982 -2.779 -87 -330 545
C -0.791 -1.514 -2.934 -283 440 -746
H 1.136 2.986 2.928 187 290 -109
H 0.327 2.552 4.585 323 -31 -1064
H -1.589 -0.411 3.005 -626 -366 -946
H 0.842 1.676 1.058 -207 -403 363
H 0.963 -0.049 1.538 -146 149 -18
H -1.773 -0.125 -0.752 254 31 5
H 1.303 0.187 -0.691 -86 85 126
H 0.635 0.145 -3.251 -180 54 139
H 0.851 -2.610 -1.924 -85 119 -128
H 1.163 -2.230 -3.668 250 29 -305
H -1.164 -1.368 -3.956 113 -234 559
H -1.529 -1.824 -2.213 5 -59 14

## O=C(CC1CC1)SCCO

Energy above the relaxed shape: 720 meV

22
positions, forces
O -1.534 0.582 0.671 -2481 29 185
C -0.366 0.516 0.904 1102 2205 -2068
C 0.543 1.644 0.393 -366 952 3797
C 0.547 1.759 -1.035 427 -929 -3203
C 1.441 0.779 -1.873 930 928 3193
C 1.750 2.269 -1.765 -304 -1076 -278
S 0.464 -0.807 1.457 919 -2191 1810
C -0.919 -1.861 1.973 -184 -2050 -910
C -1.366 -2.794 0.799 -84 526 624
O -1.683 -2.045 -0.330 -500 1022 -554
H 1.523 1.535 0.835 615 -313 -218
H 0.183 2.579 0.928 46 -836 -821
H -0.415 1.930 -1.487 -141 175 -48
H 1.096 0.416 -2.770 -932 -597 -1768
H 2.068 0.044 -1.306 -622 959 -493
H 2.578 2.509 -1.155 760 353 479
H 1.677 2.831 -2.677 -275 266 -17
H -1.772 -1.280 2.261 -216 694 163
H -0.689 -2.546 2.801 508 612 -36
H -0.552 -3.462 0.507 -98 -40 181
H -2.251 -3.391 1.102 523 158 198
H -2.055 -1.177 -0.054 372 -849 -211

## C#CC(=O)CCC(=O)SC

Energy above the relaxed shape: 670 meV

18
positions, forces
C -2.043 -1.879 -3.407 4230 1872 6405
C -1.366 -1.567 -2.370 -2451 -1664 -4963
C -0.491 -1.317 -1.238 -44 553 1119
O 0.721 -1.359 -1.247 -308 -248 -578
C -1.257 -0.941 0.031 -40 -710 -1275
C -0.346 -0.559 1.152 -77 -2989 765
C 0.395 0.663 0.919 937 1674 -1452
O 0.077 1.486 0.080 -381 53 304
S 1.899 0.820 1.771 -45 -1878 1434
C 2.399 2.394 1.316 -1457 2454 -710
H -2.663 -2.001 -4.200 -1357 -387 -1782
H -1.895 -1.808 0.241 137 124 328
H -1.926 -0.159 -0.272 -367 586 52
H 0.364 -1.421 1.325 -496 991 -113
H -0.939 -0.519 2.051 -105 365 524
H 1.643 3.175 1.583 400 -740 -32
H 3.278 2.652 1.853 944 -18 163
H 2.481 2.475 0.241 480 -37 -185